**Isomers (calculated, gas phase, 298.15 K)**

C11H19NO (±1 kJ/mol):

isomer: relative enthalpy (kJ/mol)
C1CC[C@@H]2[C@@H]3OCC[C@@H]3N[C@H]2CC1: 0
C1CC[C@@H]2[C@@H]3OCC[C@@H]3N[C@@H]2CC1: 7
C1CC[C@@H]2[C@H]3OCC[C@@H]3N[C@@H]2CC1: 53
C1CC[C@@H]2[C@@H]3OCC[C@H]3N[C@H]2CC1: 68

C9H11NOSi (±0.9 kJ/mol):

NC(=O)/C=C/c1cccc([SiH3])c1: 0
NC(=O)/C=C\c1cccc([SiH3])c1: 17

C9H11N (±0.8 kJ/mol):

C=C(C)/C=C/C=N/C#CC: 0
C=C(C)/C=C/C=N\C#CC: 3
C=C(C)/C=C\C=N\C#CC: 20
C=C(C)/C=C\C=N/C#CC: 24

C8H14ClN (±1.9 kJ/mol):

C=C(C)/C=C/N(C)CCCl: 0
C=C[C@@H](CCl)N/C=C/CC: 5

C6H4N4O (±0.9 kJ/mol):

C#Cc1nnncc1/C=N/O: 0
C#Cc1nnncc1/C=N\O: 9

C10H17N5 (±3 kJ/mol):

C1CC[C@@]2(CCc3nn[nH]n3)C[C@H]2NC1: 0
CN[C@@H]1CC[C@@H](NCc2ccnnn2)C1: 35

C7H5F3 (±1.9 kJ/mol):

Fc1ccc(C(F)F)cc1: 0
C#CCC=C=CC(F)(F)F: 291

C2H7NSSi (±1 kJ/mol):

[SiH3][C@@H]1N[C@H]1S: 0
[SiH3][C@@H]1C[N@@]1S: 53